Effects of one substituent, calculated (gas phase, 298.15 K, ±3 kJ/mol)

**Bond dissociation enthalpy**

| substituent | molecule | product | bond dissociation enthalpy (kJ/mol) |
| --- | --- | --- | --- |
| formyl | O=CC(NC(=O)c1ccccc1)c1ccccc1 | O=CC(NC(=O)c1cc[c]cc1)c1ccccc1 + [H] | 471.8 |
| vinyl | C=CC(NC(=O)c1ccccc1)c1ccccc1 | C=CC(NC(=O)c1cc[c]cc1)c1ccccc1 + [H] | 472.1 |
| H | O=C(NCc1ccccc1)c1ccccc1 | O=C(NCc1ccccc1)c1cc[c]cc1 + [H] | 472.1 |
| methylthio | CSC(NC(=O)c1ccccc1)c1ccccc1 | CSC(NC(=O)c1cc[c]cc1)c1ccccc1 + [H] | 472.1 |
| ethynyl | C#CC(NC(=O)c1ccccc1)c1ccccc1 | C#CC(NC(=O)c1cc[c]cc1)c1ccccc1 + [H] | 472.2 |
| hydroxy | O=C(NC(O)c1ccccc1)c1ccccc1 | O=C(NC(O)c1ccccc1)c1cc[c]cc1 + [H] | 472.3 |
| bromo | O=C(NC(Br)c1ccccc1)c1ccccc1 | O=C(NC(Br)c1ccccc1)c1cc[c]cc1 + [H] | 472.4 |
| fluoro | O=C(NC(F)c1ccccc1)c1ccccc1 | O=C(NC(F)c1ccccc1)c1cc[c]cc1 + [H] | 472.5 |

**Hydrolysis of the C(=O)-N bond with O**

| substituent | molecule | product | reaction enthalpy (kJ/mol) |
| --- | --- | --- | --- |
| chloro | O=C(O)N(Cl)c1ccc(F)cc1 | Fc1ccc(NCl)cc1 + O=C(O)O | -8.1 |
| 2-thienyl | O=C(O)N(c1ccc(F)cc1)c1cccs1 | Fc1ccc(Nc2cccs2)cc1 + O=C(O)O | 12.2 |
| oxiranyl | O=C(O)N(c1ccc(F)cc1)C1CO1 | Fc1ccc(NC2CO2)cc1 + O=C(O)O | 13.1 |
| tert-butyl | CC(C)(C)N(C(=O)O)c1ccc(F)cc1 | CC(C)(C)Nc1ccc(F)cc1 + O=C(O)O | 16.1 |
| ethyl | CCN(C(=O)O)c1ccc(F)cc1 | CCNc1ccc(F)cc1 + O=C(O)O | 21.0 |
| H | O=C(O)Nc1ccc(F)cc1 | Nc1ccc(F)cc1 + O=C(O)O | 22.5 |
| benzyl | O=C(O)N(Cc1ccccc1)c1ccc(F)cc1 | Fc1ccc(NCc2ccccc2)cc1 + O=C(O)O | 23.4 |
| hydroxymethyl | O=C(O)N(CO)c1ccc(F)cc1 | O=C(O)O + OCNc1ccc(F)cc1 | 25.3 |

**Proton affinity**

| substituent | molecule | product | proton affinity (kJ/mol) |
| --- | --- | --- | --- |
| difluoromethyl | O=C1CC(=O)N(C(F)F)C(=O)N1 | O=C1CC(=[OH+])N(C(F)F)C(=O)N1 | 783.2 |
| vinyl | C=CN1C(=O)CC(=O)NC1=O | C=CN1C(=O)NC(=O)CC1=[OH+] | 817.5 |
| 2-furyl | O=C1CC(=O)N(c2ccco2)C(=O)N1 | O=C1CC(=[OH+])N(c2ccco2)C(=O)N1 | 821.9 |
| carboxymethyl | O=C(O)CN1C(=O)CC(=O)NC1=O | O=C(O)CN1C(=O)NC(=O)CC1=[OH+] | 822.4 |
| methoxy | CON1C(=O)CC(=O)NC1=O | CON1C(=O)NC(=O)CC1=[OH+] | 822.4 |
| benzyl | O=C1CC(=O)N(Cc2ccccc2)C(=O)N1 | O=C1CC(=[OH+])N(Cc2ccccc2)C(=O)N1 | 836.2 |
| methoxymethyl | COCN1C(=O)CC(=O)NC1=O | COCN1C(=O)NC(=O)CC1=[OH+] | 837.4 |
| amino | NN1C(=O)CC(=O)NC1=O | NN1C(=O)NC(=O)CC1=[OH+] | 838.1 |